**Calculated electron affinities of radicals (gas phase, 298.15 K, ±0.02 eV)**

{"radical": "CN(C)CC(=S)B([O])O", "anion": "CN(C)CC(=S)B([O-])O", "electron_affinity_ev": 3.056}